Relaxed molecules, calculated positions (Å). Atoms in the order of the SMILES, hydrogens last

# COC(=O)C/C=C\c1ccc(F)cc1

atom x y z
C1 2.204 3.585 1.537
O2 1.762 2.974 0.318
C3 1.608 1.643 0.386
O4 1.844 0.996 1.375
C5 1.067 1.091 -0.910
C6 -0.407 1.364 -1.022
C7 -1.395 0.475 -0.856
C8 -1.280 -0.949 -0.498
C9 -2.146 -1.864 -1.107
C10 -2.088 -3.219 -0.814
C11 -1.160 -3.650 0.117
F12 -1.100 -4.959 0.414
C13 -0.304 -2.777 0.762
C14 -0.370 -1.423 0.453
H15 1.503 3.371 2.340
H16 3.186 3.211 1.810
H17 2.241 4.648 1.331
H18 1.275 0.025 -0.936
H19 1.585 1.582 -1.733
H20 -0.678 2.379 -1.284
H21 -2.404 0.824 -1.040
H22 -2.868 -1.508 -1.830
H23 -2.746 -3.932 -1.288
H24 0.390 -3.153 1.499
H25 0.278 -0.736 0.977

# C#CC[C@H]1COC(=O)[C@@H]1C

atom x y z
C1 -2.408 0.878 1.834
C2 -1.218 0.698 1.763
C3 0.220 0.463 1.640
C4 0.587 -0.368 0.411
C5 -0.034 -1.760 0.385
O6 -0.035 -2.150 -0.997
C7 0.051 -1.052 -1.790
O8 0.064 -1.123 -2.983
C9 0.124 0.194 -0.927
C10 0.977 1.285 -1.539
H11 -3.454 1.044 1.912
H12 0.736 1.423 1.593
H13 0.579 -0.039 2.541
H14 1.675 -0.468 0.385
H15 -1.063 -1.740 0.747
H16 0.532 -2.504 0.938
H17 -0.910 0.541 -0.819
H18 0.963 2.181 -0.920
H19 2.011 0.953 -1.643
H20 0.607 1.543 -2.529

# F/N=C/C=C\c1ccccc1

atom x y z
F1 -3.021 3.013 0.601
N2 -2.476 2.273 1.666
C3 -1.613 1.457 1.191
C4 -0.923 0.587 2.126
C5 0.002 -0.304 1.743
C6 0.437 -0.511 0.339
C7 -0.211 -1.443 -0.472
C8 0.206 -1.643 -1.784
C9 1.275 -0.918 -2.296
C10 1.925 0.012 -1.493
C11 1.509 0.214 -0.181
H12 -1.408 1.419 0.127
H13 -1.193 0.688 3.168
H14 0.471 -0.917 2.503
H15 -1.045 -2.006 -0.075
H16 -0.306 -2.366 -2.404
H17 1.600 -1.077 -3.314
H18 2.757 0.580 -1.885
H19 2.014 0.940 0.443

# COCCO[SiH2]C

atom x y z
C1 2.527 1.134 -0.049
O2 1.566 0.162 -0.390
C3 0.796 0.538 -1.510
C4 -0.357 -0.426 -1.600
O5 -1.256 -0.269 -0.525
Si6 -0.929 -0.586 1.055
C7 -2.570 -0.914 1.855
H8 2.052 2.089 0.195
H9 3.061 0.768 0.823
H10 3.236 1.290 -0.867
H11 1.399 0.498 -2.425
H12 0.416 1.559 -1.386
H13 -0.911 -0.248 -2.521
H14 0.036 -1.446 -1.622
H15 -0.289 0.564 1.730
H16 -0.048 -1.767 1.166
H17 -3.228 -0.050 1.763
H18 -3.064 -1.768 1.393
H19 -2.441 -1.127 2.917

# N#Cc1ccc(C(=C=O)CCC(=O)O)cc1

atom x y z
N1 -0.742 -3.038 4.939
C2 -0.664 -2.315 4.036
C3 -0.567 -1.423 2.921
C4 -1.138 -1.764 1.697
C5 -1.042 -0.899 0.617
C6 -0.376 0.327 0.731
C7 -0.285 1.232 -0.418
C8 0.311 2.407 -0.265
O9 0.818 3.436 -0.112
C10 -0.789 0.870 -1.796
C11 0.142 -0.091 -2.523
C12 1.429 0.585 -2.915
O13 1.640 1.769 -2.855
O14 2.339 -0.297 -3.367
C15 0.197 0.653 1.971
C16 0.103 -0.202 3.051
H17 -1.657 -2.706 1.593
H18 -1.496 -1.187 -0.321
H19 -1.781 0.428 -1.707
H20 -0.900 1.774 -2.392
H21 0.383 -0.963 -1.917
H22 -0.316 -0.465 -3.441
H23 3.119 0.216 -3.614
H24 0.726 1.591 2.091
H25 0.549 0.064 3.997

# CN(C)[C@H]1NC(=O)[C@H]1C(N)=O

atom x y z
C1 -1.838 -1.293 0.992
N2 -1.464 -0.340 -0.042
C3 -1.382 1.019 0.471
C4 -0.373 -0.787 -0.848
N5 -0.139 0.049 -2.028
C6 1.138 0.397 -1.724
O7 1.935 1.158 -2.220
C8 1.148 -0.527 -0.501
C9 1.563 0.042 0.834
N10 2.370 1.121 0.739
O11 1.216 -0.459 1.888
H12 -1.098 -1.354 1.795
H13 -1.960 -2.281 0.547
H14 -2.796 -0.991 1.412
H15 -1.047 1.694 -0.314
H16 -0.716 1.113 1.333
H17 -2.379 1.330 0.777
H18 -0.559 -1.832 -1.093
H19 -0.764 0.361 -2.754
H20 1.756 -1.413 -0.685
H21 2.641 1.481 -0.163
H22 2.749 1.510 1.582